**Isomers, computed (isolated molecules, 298.15 K, from a machine-learned potential, ±0.3 kcal/mol)**

C11H10N2O

isomer	enthalpy above the lowest of these (kcal/mol)
CO/N=C/C=C/c1ccc(C#N)cc1	0.0
CO/N=C\C=C\c1ccc(C#N)cc1	0.8
CO/N=C/C=C\c1ccc(C#N)cc1	2.7
CO/N=C\C=C/c1ccc(C#N)cc1	3.6

C18H25NOS

isomer	enthalpy above the lowest of these (kcal/mol)
CC(=O)[C@H]1CCCC[C@H]2CSN(CCc3ccccc3)[C@@H]21	0.0
CC(=O)[C@H]1CCCC[C@@H]2CSN(CCc3ccccc3)[C@@H]21	0.6
CC(=O)[C@H]1CCCC[C@@H]2CSN(CCc3ccccc3)[C@H]21	4.5
CC(=O)[C@H]1CCCC[C@H]2CSN(CCc3ccccc3)[C@H]21	5.4